## Proton affinities, calculated (isolated molecules, 298.15 K, machine-learned potential, ±2 kJ/mol)

### CCN1CCOC(C)C1

| ion formed | atom | proton affinity (kJ/mol) |
| --- | --- | --- |
| CC[NH+]1CCOC(C)C1 | N | 959.7 |
| CCN1CC[OH+]C(C)C1 | O | 836.4 |

### CCN1CCOC(O)C1

| ion formed | atom | proton affinity (kJ/mol) |
| --- | --- | --- |
| CC[NH+]1CCOC(O)C1 | N | 963.6 |
| CCN1CC[OH+]C(O)C1 | O | 838.2 |